Computed positions (Å), relaxed molecules. Atoms in the order of the SMILES, hydrogens last

CN(C)/C=N/Cc1cccs1

Double bond: C4=N5
Aromatic bonds: C7:C8, C7:S11, C8:C9, C9:C10, C10:S11

Angles: C1–N2–C3 116°, C1–N2–C4 118°, C3–N2–C4 118°, N2–C4–N5 123°, C4–N5–C6 116°, N5–C6–C7 111°, C6–C7–C8 128°, C6–C7–S11 121°, C8–C7–S11 111°, C7–C8–C9 113°, C8–C9–C10 112°, C9–C10–S11 112°, C7–S11–C10 92°

C4=N5 E: N2 and C6 on opposite sides

atom,x (Å),y (Å),z (Å)
C1,-1.184,1.657,2.203
N2,-0.758,2.241,0.950
C3,-1.697,3.138,0.315
C4,0.066,1.500,0.153
N5,0.601,0.406,0.526
C6,1.523,-0.209,-0.407
C7,1.124,-1.625,-0.697
C8,1.397,-2.370,-1.810
C9,0.917,-3.706,-1.713
C10,0.289,-3.944,-0.525
S11,0.271,-2.551,0.473
H12,-1.947,0.888,2.050
H13,-1.592,2.442,2.836
H14,-0.332,1.194,2.690
H15,-1.911,3.974,0.979
H16,-1.264,3.531,-0.603
H17,-2.641,2.640,0.070
H18,0.251,1.950,-0.828
H19,1.597,0.336,-1.357
H20,2.518,-0.208,0.046
H21,1.923,-1.976,-2.668
H22,1.028,-4.449,-2.489
H23,-0.180,-4.855,-0.193

S=C(NCCl)Nc1ccco1

Double bond: S1=C2
Aromatic bonds: C7:C8, C7:O11, C8:C9, C9:C10, C10:O11

Angles: S1–C2–N3 125°, S1–C2–N6 120°, N3–C2–N6 115°, C2–N3–C4 122°, N3–C4–Cl5 113°, C2–N6–C7 126°, N6–C7–C8 133°, N6–C7–O11 116°, C8–C7–O11 111°, C7–C8–C9 106°, C8–C9–C10 106°, C9–C10–O11 111°, C7–O11–C10 107°

atom,x (Å),y (Å),z (Å)
S1,-2.518,-2.225,-0.267
C2,-1.248,-1.168,-0.224
N3,0.061,-1.530,-0.261
C4,0.483,-2.875,-0.118
Cl5,0.679,-3.363,1.607
N6,-1.470,0.185,-0.183
C7,-0.506,1.172,-0.050
C8,0.558,1.538,-0.811
C9,1.191,2.614,-0.109
C10,0.450,2.824,1.005
O11,-0.584,1.942,1.069
H12,0.744,-0.808,-0.086
H13,-0.264,-3.534,-0.543
H14,1.454,-3.009,-0.577
H15,-2.441,0.434,-0.094
H16,0.830,1.112,-1.762
H17,2.065,3.164,-0.407
H18,0.515,3.527,1.813

O=C[C@H](/C=C/c1ccco1)B(O)O

Double bonds: O1=C2, C4=C5
Aromatic bonds: C6:C7, C6:O10, C7:C8, C8:C9, C9:O10

Angles: O1–C2–C3 125°, C2–C3–C4 109°, C2–C3–B11 116°, C4–C3–B11 110°, C3–C4–C5 124°, C4–C5–C6 124°, C5–C6–C7 132°, C5–C6–O10 118°, C7–C6–O10 110°, C6–C7–C8 106°, C7–C8–C9 106°, C8–C9–O10 111°, C6–O10–C9 107°, C3–B11–O12 116°, C3–B11–O13 123°, O12–B11–O13 120°

C3 [C@H]: H15, C4, B11 anticlockwise seen from C2
C4=C5 E: C3 and C6 on opposite sides

atom,x (Å),y (Å),z (Å)
O1,0.477,-0.168,-3.426
C2,0.867,-0.800,-2.467
C3,1.636,-0.231,-1.307
C4,0.808,-0.357,-0.051
C5,-0.533,-0.344,-0.033
C6,-1.333,-0.430,1.165
C7,-2.682,-0.392,1.359
C8,-2.892,-0.510,2.768
C9,-1.660,-0.612,3.320
O10,-0.696,-0.566,2.362
B11,2.125,1.278,-1.477
O12,2.977,1.749,-0.526
O13,1.719,2.077,-2.489
H14,0.632,-1.875,-2.396
H15,2.517,-0.869,-1.174
H16,1.350,-0.422,0.882
H17,-1.101,-0.250,-0.951
H18,-3.426,-0.288,0.589
H19,-3.829,-0.517,3.295
H20,-1.311,-0.718,4.331
H21,3.206,2.669,-0.681
H22,1.153,1.579,-3.096

O=C(Cc1cccs1)CC1CCC1

Double bond: O1=C2
Aromatic bonds: C4:C5, C4:S8, C5:C6, C6:C7, C7:S8

Angles: O1–C2–C3 121°, O1–C2–C9 122°, C3–C2–C9 116°, C2–C3–C4 108°, C3–C4–C5 127°, C3–C4–S8 122°, C5–C4–S8 111°, C4–C5–C6 113°, C5–C6–C7 112°, C6–C7–S8 111°, C4–S8–C7 92°, C2–C9–C10 113°, C9–C10–C11 118°, C9–C10–C13 119°, C11–C10–C13 88°, C10–C11–C12 88°, C11–C12–C13 88°, C10–C13–C12 88°

atom,x (Å),y (Å),z (Å)
O1,-2.400,0.333,-0.973
C2,-1.869,-0.055,0.044
C3,-2.089,0.663,1.366
C4,-0.842,1.430,1.701
C5,-0.195,2.347,0.918
C6,0.997,2.842,1.517
C7,1.237,2.285,2.740
S8,0.016,1.164,3.165
C9,-0.928,-1.239,0.068
C10,-0.244,-1.471,-1.258
C11,0.764,-0.408,-1.750
C12,1.637,-1.560,-2.295
C13,0.895,-2.512,-1.331
H14,-2.943,1.327,1.260
H15,-2.300,-0.067,2.148
H16,-0.561,2.647,-0.054
H17,1.644,3.575,1.061
H18,2.056,2.480,3.411
H19,-1.525,-2.111,0.362
H20,-0.189,-1.087,0.859
H21,-0.984,-1.660,-2.035
H22,1.243,0.085,-0.902
H23,0.405,0.346,-2.445
H24,2.716,-1.474,-2.194
H25,1.392,-1.782,-3.332
H26,0.652,-3.514,-1.679
H27,1.415,-2.582,-0.374

CC(=O)NC1=C[C@H]1c1ccccc1

Double bonds: C2=O3, C5=C6
Aromatic bonds: C8:C9, C8:C13, C9:C10, C10:C11, C11:C12, C12:C13

Angles: C1–C2–O3 124°, C1–C2–N4 117°, O3–C2–N4 119°, C2–N4–C5 127°, N4–C5–C6 150°, N4–C5–C7 144°, C6–C5–C7 65°, C5–C6–C7 63°, C5–C7–C6 51°, C5–C7–C8 121°, C6–C7–C8 122°, C7–C8–C9 120°, C7–C8–C13 121°, C9–C8–C13 119°, C8–C9–C10 121°, C9–C10–C11 120°, C10–C11–C12 119°, C11–C12–C13 120°, C8–C13–C12 121°

atom,x (Å),y (Å),z (Å)
C1,-0.063,0.046,-2.542
C2,-1.102,-1.038,-2.584
O3,-1.201,-1.838,-3.488
N4,-1.984,-1.108,-1.517
C5,-2.007,-0.312,-0.412
C6,-2.515,0.001,0.740
C7,-1.281,0.769,0.312
C8,0.057,0.514,0.925
C9,1.013,1.528,0.944
C10,2.274,1.307,1.488
C11,2.596,0.063,2.019
C12,1.646,-0.955,2.005
C13,0.387,-0.731,1.463
H14,-0.531,1.026,-2.465
H15,0.518,-0.017,-3.455
H16,0.587,-0.077,-1.677
H17,-2.662,-1.852,-1.588
H18,-3.214,-0.162,1.537
H19,-1.402,1.795,-0.038
H20,0.767,2.497,0.529
H21,3.005,2.104,1.496
H22,3.574,-0.112,2.442
H23,1.888,-1.924,2.417
H24,-0.348,-1.525,1.453

N[C@H]1CC[C@@H](C(F)(F)F)C1

Angles: N1–C2–C3 113°, N1–C2–C10 117°, C3–C2–C10 102°, C2–C3–C4 104°, C3–C4–C5 105°, C4–C5–C6 112°, C4–C5–C10 106°, C6–C5–C10 112°, C5–C6–F7 112°, C5–C6–F8 112°, C5–C6–F9 112°, F7–C6–F8 107°, F7–C6–F9 107°, F8–C6–F9 107°, C2–C10–C5 105°

C5 [C@@H]: H18, C6, C10 clockwise seen from C4

atom,x (Å),y (Å),z (Å)
N1,-1.246,2.027,1.257
C2,-0.463,0.817,1.077
C3,-1.311,-0.367,0.632
C4,-0.279,-1.428,0.257
C5,0.943,-0.634,-0.276
C6,1.183,-0.889,-1.737
F7,2.187,-0.141,-2.215
F8,1.501,-2.170,-1.972
F9,0.102,-0.614,-2.485
C10,0.638,0.846,0.009
H11,-1.658,2.308,0.375
H12,-0.661,2.792,1.565
H13,-0.012,0.575,2.044
H14,-2.010,-0.695,1.398
H15,-1.889,-0.071,-0.248
H16,-0.651,-2.145,-0.472
H17,0.019,-1.992,1.140
H18,1.856,-0.950,0.226
H19,1.521,1.406,0.313
H20,0.232,1.326,-0.885

CO[C@](O)(C[C@@H]1CO1)B(O)O

Angles: C1–O2–C3 117°, O2–C3–O4 110°, O2–C3–C5 111°, O2–C3–B9 104°, O4–C3–C5 106°, O4–C3–B9 111°, C5–C3–B9 116°, C3–C5–C6 114°, C5–C6–C7 121°, C5–C6–O8 117°, C7–C6–O8 59°, C6–C7–O8 60°, C6–O8–C7 61°, C3–B9–O10 124°, C3–B9–O11 117°, O10–B9–O11 118°

atom,x (Å),y (Å),z (Å)
C1,-2.439,-0.333,1.233
O2,-1.771,-0.865,0.098
C3,-0.364,-0.653,0.026
O4,0.272,-1.198,1.178
C5,-0.030,0.839,0.041
C6,1.406,1.144,0.360
C7,2.128,2.200,-0.347
O8,2.387,0.822,-0.643
B9,0.074,-1.463,-1.309
O10,1.190,-1.212,-2.015
O11,-0.720,-2.493,-1.702
H12,-2.698,0.716,1.084
H13,-3.354,-0.904,1.351
H14,-1.832,-0.438,2.132
H15,0.205,-2.155,1.134
H16,-0.303,1.272,-0.922
H17,-0.630,1.333,0.807
H18,1.731,0.882,1.357
H19,2.950,2.710,0.136
H20,1.623,2.744,-1.135
H21,1.714,-0.475,-1.671
H22,-1.535,-2.474,-1.192

N#CC/C=C\C=N\[N+](=O)[O-]

Double bonds: C4=C5, C6=N7, N8=O9
Triple bond: N1#C2

Angles: N1–C2–C3 179°, C2–C3–C4 111°, C3–C4–C5 127°, C4–C5–C6 125°, C5–C6–N7 118°, C6–N7–N8 112°, N7–N8–O9 119°, N7–N8–O10 113°, O9–N8–O10 127°

C4=C5 Z: C3 and C6 on the same side
C6=N7 E: C5 and N8 on opposite sides

atom,x (Å),y (Å),z (Å)
N1,2.973,-2.538,1.241
C2,2.482,-1.537,0.935
C3,1.846,-0.268,0.571
C4,0.640,-0.007,1.429
C5,-0.596,0.282,1.002
C6,-0.983,0.373,-0.392
N7,-2.200,0.669,-0.666
N8,-2.432,0.708,-2.108
O9,-1.501,0.938,-2.858
O10,-3.586,0.530,-2.412
H11,2.581,0.525,0.722
H12,1.611,-0.291,-0.489
H13,0.816,-0.055,2.497
H14,-1.381,0.466,1.722
H15,-0.269,0.205,-1.192